Computed electron affinities of radicals (gas phase, 298.15 K, ±0.018 eV)

radical	anion	electron affinity (eV)
CP(C)c1csc([NH])c1	CP(C)c1csc([NH-])c1	1.706
CC(=O)[C]1CS1	CC(=O)[C-]1CS1	1.750
[CH2]C(=O)C1CS1	[CH2-]C(=O)C1CS1	2.154